# Bond dissociation enthalpy by substituent (calculated, isolated molecules, 298.15 K, ±0.02 eV)

substituent: molecule; product; bond dissociation enthalpy (eV)
carbamoyl: NC(=O)c1ccc(CF)cc1; NC(=O)c1[c]cc(CF)cc1 + [H]; 4.805
tert-butyl: CC(C)(C)c1ccc(CF)cc1; CC(C)(C)c1[c]cc(CF)cc1 + [H]; 4.828
H: fluoromethylbenzene (FCc1ccccc1); FCc1c[c]ccc1 + [H]; 4.886
2-hydroxyethyl: OCCc1ccc(CF)cc1; OCCc1[c]cc(CF)cc1 + [H]; 4.894
acetoxy: CC(=O)Oc1ccc(CF)cc1; CC(=O)Oc1[c]cc(CF)cc1 + [H]; 4.936
trifluoromethyl: FCc1ccc(C(F)(F)F)cc1; FCc1c[c]c(C(F)(F)F)cc1 + [H]; 4.953
nitro: O=[N+]([O-])c1ccc(CF)cc1; O=[N+]([O-])c1[c]cc(CF)cc1 + [H]; 5.013

vinyl: C=CCC(=O)Cc1ccccc1; [CH2]C=C + O=[C]Cc1ccccc1; 3.009
phenyl: O=C(Cc1ccccc1)Cc1ccccc1; O=[C]Cc1ccccc1 + [CH2]c1ccccc1; 3.164
cyano: N#CCC(=O)Cc1ccccc1; [CH2]C#N + O=[C]Cc1ccccc1; 3.309
formyl: O=CCC(=O)Cc1ccccc1; [CH2]C=O + O=[C]Cc1ccccc1; 3.316
methylthio: CSCC(=O)Cc1ccccc1; [CH2]SC + O=[C]Cc1ccccc1; 3.357
mercapto: O=C(CS)Cc1ccccc1; O=[C]Cc1ccccc1 + [CH2]S; 3.374
amino: NCC(=O)Cc1ccccc1; [CH2]N + O=[C]Cc1ccccc1; 3.375
acetyl: CC(=O)CC(=O)Cc1ccccc1; [CH2]C(C)=O + O=[C]Cc1ccccc1; 3.401
methoxycarbonyl: COC(=O)CC(=O)Cc1ccccc1; [CH2]C(=O)OC + O=[C]Cc1ccccc1; 3.462
chloro: O=C(CCl)Cc1ccccc1; O=[C]Cc1ccccc1 + [CH2]Cl; 3.500
nitro: O=C(Cc1ccccc1)C[N+](=O)[O-]; O=[C]Cc1ccccc1 + [CH2][N+](=O)[O-]; 3.516
cyclopropyl: O=C(Cc1ccccc1)CC1CC1; O=[C]Cc1ccccc1 + [CH2]C1CC1; 3.545
carbamoyl: NC(=O)CC(=O)Cc1ccccc1; [CH2]C(N)=O + O=[C]Cc1ccccc1; 3.555
bromo: O=C(CBr)Cc1ccccc1; O=[C]Cc1ccccc1 + [CH2]Br; 3.572
acetoxy: CC(=O)OCC(=O)Cc1ccccc1; [CH2]OC(C)=O + O=[C]Cc1ccccc1; 3.575
methyl: CCC(=O)Cc1ccccc1; [CH2]C + O=[C]Cc1ccccc1; 3.656
ethyl: CCCC(=O)Cc1ccccc1; [CH2]CC + O=[C]Cc1ccccc1; 3.682
aminomethyl: NCCC(=O)Cc1ccccc1; [CH2]CN + O=[C]Cc1ccccc1; 3.736
hydroxymethyl: O=C(CCO)Cc1ccccc1; O=[C]Cc1ccccc1 + [CH2]CO; 3.774
methylsulfonyl: CS(=O)(=O)CC(=O)Cc1ccccc1; [CH2]S(C)(=O)=O + O=[C]Cc1ccccc1; 3.780

ethyl: CCc1ccc([N+](=O)[O-])o1; CCc1[c]cc([N+](=O)[O-])o1 + [H]; 5.221
methyl: Cc1ccc([N+](=O)[O-])o1; Cc1[c]cc([N+](=O)[O-])o1 + [H]; 5.223
H: 2-nitrofuran (O=[N+]([O-])c1ccco1); O=[N+]([O-])c1c[c]co1 + [H]; 5.230
cyclopropyl: O=[N+]([O-])c1ccc(C2CC2)o1; O=[N+]([O-])c1c[c]c(C2CC2)o1 + [H]; 5.231
methylthio: CSc1ccc([N+](=O)[O-])o1; CSc1[c]cc([N+](=O)[O-])o1 + [H]; 5.238
mercapto: O=[N+]([O-])c1ccc(S)o1; O=[N+]([O-])c1c[c]c(S)o1 + [H]; 5.246
benzyl: O=[N+]([O-])c1ccc(Cc2ccccc2)o1; O=[N+]([O-])c1c[c]c(Cc2ccccc2)o1 + [H]; 5.247
methoxy: COc1ccc([N+](=O)[O-])o1; COc1[c]cc([N+](=O)[O-])o1 + [H]; 5.260
acetoxy: CC(=O)Oc1ccc([N+](=O)[O-])o1; CC(=O)Oc1[c]cc([N+](=O)[O-])o1 + [H]; 5.267
bromo: O=[N+]([O-])c1ccc(Br)o1; O=[N+]([O-])c1c[c]c(Br)o1 + [H]; 5.277
carbamoyl: NC(=O)c1ccc([N+](=O)[O-])o1; NC(=O)c1[c]cc([N+](=O)[O-])o1 + [H]; 5.293
acetamido: CC(=O)Nc1ccc([N+](=O)[O-])o1; CC(=O)Nc1[c]cc([N+](=O)[O-])o1 + [H]; 5.294